# Bond dissociation enthalpies, computed (isolated molecules, 298.15 K, some bonds left out, from a machine-learned potential, ±0.5 kcal/mol)

## O=NC(Cc1ccccc1)C(=O)O

bond	radicals formed	bond dissociation enthalpy (kcal/mol)
C-N	[N]=O + O=C(O)[CH]Cc1ccccc1	30.8
C-C	O=N[CH]C(=O)O + [CH2]c1ccccc1 (benzyl radical)	46.1
C-C	O=N[CH]Cc1ccccc1 + O=[C]O	58.4
C-O	O=[C]C(Cc1ccccc1)N=O + [OH] (hydroxyl radical)	106.8
C-H	O=N[C](Cc1ccccc1)C(=O)O + [H] (hydrogen atom)	64.8
C-H	O=NC(Cc1[c]cccc1)C(=O)O + [H] (hydrogen atom)	112.3
C-H	O=NC(Cc1c[c]ccc1)C(=O)O + [H] (hydrogen atom)	112.7
C-H	O=NC(Cc1cc[c]cc1)C(=O)O + [H] (hydrogen atom)	113.0
O-H	[O]C(=O)C(Cc1ccccc1)N=O + [H] (hydrogen atom)	111.0

## OCC(CCCl)c1ccncc1

bond	radicals formed	bond dissociation enthalpy (kcal/mol)
C-O	[OH] (hydroxyl radical) + [CH2]C(CCCl)c1ccncc1	94.5
C-C	[CH2]O + ClCC[CH]c1ccncc1	76.1
C-C	OC[CH]c1ccncc1 + [CH2]CCl	79.6
C-C	[CH2]C(CO)c1ccncc1 + [CH2]Cl	89.0
C-Cl	[CH2]CC(CO)c1ccncc1 + [Cl] (chlorine atom)	85.4
C-C	OC[CH]CCCl + [c]1ccncc1	102.7
O-H	[O]CC(CCCl)c1ccncc1 + [H] (hydrogen atom)	105.2
C-H	O[CH]C(CCCl)c1ccncc1 + [H] (hydrogen atom)	94.8
C-H	OC[C](CCCl)c1ccncc1 + [H] (hydrogen atom)	88.8
C-H	OCC([CH]CCl)c1ccncc1 + [H] (hydrogen atom)	98.5
C-H	OCC(C[CH]Cl)c1ccncc1 + [H] (hydrogen atom)	97.9
C-H	OCC(CCCl)c1[c]cncc1 + [H] (hydrogen atom)	114.0
C-H	OCC(CCCl)c1c[c]ncc1 + [H] (hydrogen atom)	107.5

## COCC(=O)OCS

bond	radicals formed	bond dissociation enthalpy (kcal/mol)
C-O	[CH3] (methyl radical) + [O]CC(=O)OCS	85.3
C-O	C[O] (methoxy radical) + [CH2]C(=O)OCS	79.1
C-C	[CH2]OC + O=[C]OCS	88.4
C-O	COC[C]=O + [O]CS	98.4
C-O	COCC([O])=O + [CH2]S	84.2
C-S	[CH2]OC(=O)COC + [SH] (sulfanyl radical)	74.6
C-H	[CH2]OCC(=O)OCS + [H] (hydrogen atom)	97.3
C-H	CO[CH]C(=O)OCS + [H] (hydrogen atom)	87.5
C-H	COCC(=O)O[CH]S + [H] (hydrogen atom)	97.0
S-H	COCC(=O)OC[S] + [H] (hydrogen atom)	87.8